Vibrations, calculated (gas phase, harmonic):

C=C[C@@H](Cc1ccccc1)OC/C=C/CCO, C15H20O2

Vibrational wavenumbers, cm⁻¹: 22, 27, 40, 53, 69, 77, 85, 96, 136, 178, 211, 237, 255, 266, 338, 357, 362, 375, 413, 419, 437, 462, 487, 524, 573, 597, 628, 694, 714, 765, 812, 830, 852, 860, 862, 925, 927, 942, 947, 970, 987, 1004, 1006, 1017, 1019, 1020, 1038, 1050, 1068, 1090, 1099, 1111, 1127, 1156, 1166, 1173, 1199, 1208, 1216, 1233, 1234, 1290, 1302, 1313, 1324, 1330, 1337, 1361, 1362, 1363, 1370, 1382, 1403, 1428, 1465, 1479, 1482, 1488, 1501, 1524, 1533, 1632, 1653, 1690, 1718, 2996, 3000, 3015, 3037, 3047, 3091, 3092, 3099, 3099, 3118, 3137, 3142, 3155, 3162, 3177, 3189, 3198, 3209, 3233, 3783
Zero-point energy: 8.664 eV
Entropy at 298.15 K (vibrations below 60 cm^-1 counted as 60): 567.3 J/(mol K)
Rotational constants (GHz): 0.460, 0.425, 0.288

C=C[C@@H](Cc1ccccc1)OC/C=C\F, C13H15FO

Vibrational wavenumbers, cm⁻¹: 22, 24, 44, 53, 62, 85, 114, 190, 232, 274, 276, 294, 348, 358, 411, 414, 478, 521, 576, 607, 629, 670, 699, 711, 762, 788, 832, 857, 861, 926, 935, 946, 952, 966, 986, 1004, 1007, 1016, 1019, 1026, 1050, 1073, 1096, 1119, 1139, 1161, 1172, 1198, 1230, 1238, 1257, 1305, 1311, 1326, 1336, 1352, 1361, 1377, 1385, 1430, 1466, 1487, 1495, 1509, 1534, 1633, 1655, 1693, 1721, 3007, 3048, 3057, 3099, 3114, 3140, 3151, 3165, 3172, 3185, 3193, 3194, 3206, 3227, 3236
Zero-point energy: 6.775 eV
Entropy at 298.15 K (vibrations below 60 cm^-1 counted as 60): 514.3 J/(mol K)
Rotational constants (GHz): 1.076, 0.312, 0.296

C=C[C@@H](Cl)OC/C=C/C#N, C7H8ClNO

Vibrational wavenumbers, cm⁻¹: 24, 74, 88, 113, 135, 175, 217, 233, 269, 358, 419, 467, 497, 551, 612, 674, 771, 792, 941, 961, 980, 986, 1013, 1039, 1043, 1048, 1153, 1193, 1270, 1274, 1293, 1320, 1324, 1381, 1438, 1459, 1503, 1694, 1702, 2280, 3002, 3044, 3050, 3167, 3187, 3197, 3216, 3263
Zero-point energy: 3.713 eV
Entropy at 298.15 K (vibrations below 60 cm^-1 counted as 60): 436.9 J/(mol K)
Rotational constants (GHz): 2.057, 0.495, 0.433

C=C[C@@H](Cl)OC/C=C\C#N, C7H8ClNO

Vibrational wavenumbers, cm⁻¹: 24, 36, 83, 104, 130, 168, 240, 265, 334, 354, 362, 466, 482, 549, 636, 692, 748, 762, 921, 952, 956, 978, 1007, 1020, 1051, 1110, 1158, 1201, 1234, 1268, 1281, 1312, 1347, 1391, 1445, 1475, 1513, 1687, 1699, 2276, 3019, 3067, 3072, 3153, 3191, 3192, 3214, 3249
Zero-point energy: 3.712 eV
Entropy at 298.15 K (vibrations below 60 cm^-1 counted as 60): 438.6 J/(mol K)
Rotational constants (GHz): 1.970, 0.482, 0.446